Calculated vibrations (gas phase, harmonic)

C#C[C@@H]1C[C@@]2(F)CSC[C@@]2(C(N)=O)[C@@](C#N)(CN)[C@H]1OC, C14H18FN3O2S:

Frequencies (harmonic, cm-1): 61, 71, 80, 93, 98, 111, 128, 129, 132, 143, 168, 183, 198, 212, 246, 255, 269, 285, 300, 311, 330, 355, 372, 382, 387, 415, 433, 443, 466, 498, 513, 536, 550, 577, 588, 616, 649, 665, 667, 697, 725, 752, 770, 789, 811, 859, 873, 890, 908, 931, 963, 987, 997, 1029, 1055, 1067, 1093, 1106, 1112, 1120, 1125, 1136, 1157, 1170, 1182, 1188, 1216, 1228, 1245, 1257, 1263, 1290, 1300, 1318, 1334, 1362, 1368, 1380, 1402, 1425, 1431, 1475, 1481, 1500, 1503, 1505, 1511, 1518, 1627, 1662, 1747, 2178, 2279, 3010, 3039, 3067, 3068, 3073, 3076, 3083, 3112, 3120, 3134, 3139, 3146, 3179, 3463, 3500, 3590, 3591, 3727
Zero-point energy: 821 kJ/mol
Entropy at 298.15 K (vibrations below 60 cm^-1 counted as 60): 614.4 J/(mol K)
Rotational constants (GHz): 0.383, 0.295, 0.289

C#C[C@@H]1C[C@]2(F)CSC[C@@]2(C(N)=O)[C@@](C#N)(CN)[C@H]1OC, C14H18FN3O2S:

Frequencies (harmonic, cm-1): 48, 66, 82, 86, 108, 114, 122, 135, 152, 167, 172, 189, 191, 207, 240, 253, 258, 301, 307, 320, 338, 351, 357, 370, 379, 388, 408, 425, 444, 468, 510, 517, 532, 577, 603, 613, 645, 650, 661, 674, 725, 745, 751, 765, 830, 844, 848, 877, 888, 947, 974, 995, 1010, 1017, 1043, 1065, 1089, 1102, 1113, 1118, 1127, 1150, 1161, 1169, 1179, 1186, 1206, 1214, 1239, 1254, 1263, 1267, 1304, 1322, 1337, 1364, 1379, 1384, 1404, 1411, 1426, 1476, 1482, 1485, 1491, 1505, 1513, 1524, 1637, 1665, 1742, 2175, 2277, 3020, 3035, 3056, 3062, 3076, 3091, 3093, 3116, 3150, 3154, 3158, 3179, 3187, 3461, 3510, 3597, 3597, 3726
Zero-point energy: 820 kJ/mol
Entropy at 298.15 K (vibrations below 60 cm^-1 counted as 60): 615.4 J/(mol K)
Rotational constants (GHz): 0.417, 0.287, 0.242

c1cc2c(o1)OCCC2, C7H8O2:

Frequencies (harmonic, cm-1): 120, 216, 298, 337, 394, 460, 525, 608, 667, 680, 716, 723, 852, 876, 892, 908, 933, 1004, 1057, 1083, 1104, 1146, 1191, 1216, 1232, 1278, 1309, 1316, 1361, 1379, 1408, 1478, 1482, 1505, 1514, 1562, 1695, 3032, 3034, 3052, 3079, 3105, 3140, 3255, 3303
Zero-point energy: 368 kJ/mol
Entropy at 298.15 K (vibrations below 60 cm^-1 counted as 60): 342.5 J/(mol K)
Rotational constants (GHz): 3.474, 1.617, 1.147

CC[C@@H]1CC[C@H](C(C)(C)C)C[C@H]1OC, C13H26O:

Frequencies (harmonic, cm-1): 22, 46, 58, 76, 109, 156, 191, 198, 218, 240, 254, 258, 273, 280, 298, 323, 339, 356, 378, 395, 425, 442, 478, 500, 525, 554, 693, 765, 774, 823, 839, 859, 922, 934, 943, 949, 953, 956, 978, 1015, 1024, 1036, 1057, 1065, 1072, 1090, 1108, 1144, 1155, 1179, 1184, 1193, 1216, 1218, 1243, 1268, 1280, 1290, 1302, 1315, 1332, 1343, 1360, 1376, 1389, 1393, 1397, 1401, 1403, 1407, 1416, 1416, 1429, 1480, 1481, 1488, 1490, 1492, 1494, 1498, 1502, 1506, 1510, 1514, 1517, 1517, 1519, 1528, 2969, 2995, 3006, 3015, 3023, 3025, 3026, 3030, 3032, 3035, 3042, 3047, 3054, 3070, 3082, 3088, 3094, 3096, 3100, 3103, 3109, 3111, 3115, 3116, 3117, 3132
Zero-point energy: 978 kJ/mol
Entropy at 298.15 K (vibrations below 60 cm^-1 counted as 60): 529.8 J/(mol K)
Rotational constants (GHz): 0.905, 0.463, 0.369

CS(=O)(=O)c1cnccc1NC(=O)c1ccns1, C10H9N3O3S2:

Frequencies (harmonic, cm-1): 28, 35, 47, 64, 88, 110, 170, 177, 210, 216, 226, 258, 287, 304, 325, 356, 417, 454, 479, 492, 523, 552, 574, 594, 596, 704, 720, 724, 750, 755, 787, 795, 830, 844, 863, 873, 902, 931, 968, 978, 979, 1017, 1058, 1070, 1104, 1124, 1172, 1207, 1256, 1269, 1285, 1297, 1328, 1348, 1357, 1369, 1438, 1444, 1458, 1461, 1502, 1548, 1563, 1625, 1643, 1748, 3056, 3161, 3174, 3185, 3195, 3204, 3218, 3259, 3506
Zero-point energy: 500 kJ/mol
Entropy at 298.15 K (vibrations below 60 cm^-1 counted as 60): 537.8 J/(mol K)
Rotational constants (GHz): 0.643, 0.218, 0.170

O/N=C\N1[C@@H]2[C@@H](F)[C@@H]2C[C@H]1F, C6H8F2N2O:

Frequencies (harmonic, cm-1): 47, 75, 96, 156, 239, 259, 284, 308, 365, 394, 447, 537, 567, 597, 750, 816, 843, 860, 895, 913, 921, 939, 990, 1001, 1035, 1060, 1089, 1099, 1151, 1195, 1221, 1233, 1290, 1299, 1310, 1343, 1355, 1375, 1405, 1425, 1473, 1487, 1731, 3069, 3116, 3139, 3180, 3205, 3214, 3227, 3854
Zero-point energy: 382 kJ/mol
Entropy at 298.15 K (vibrations below 60 cm^-1 counted as 60): 414.1 J/(mol K)
Rotational constants (GHz): 1.203, 1.197, 0.649